Conformers (computed, isolated molecules, atoms numbered as in the SMILES, hydrogens last, ±0.1 kcal/mol)

COC(=O)C(=O)CCC(=O)CF

conformer: shape | relative energy (kcal/mol)
1: C1-O2-C3-O4 0°; O2-C3-C5-O6 14°; C3-C5-C7-C8 172°; C5-C7-C8-C9 -67°; C7-C8-C9-O10 -8° | 0.00
2: C1-O2-C3-O4 0°; O2-C3-C5-O6 -178°; C3-C5-C7-C8 175°; C5-C7-C8-C9 -68°; C7-C8-C9-O10 -13° | 1.41
3: C1-O2-C3-O4 0°; O2-C3-C5-O6 -2°; C3-C5-C7-C8 178°; C5-C7-C8-C9 175°; C7-C8-C9-O10 -2° | 1.53
4: C1-O2-C3-O4 -1°; O2-C3-C5-O6 -7°; C3-C5-C7-C8 76°; C5-C7-C8-C9 -180°; C7-C8-C9-O10 1° | 2.18
5: C1-O2-C3-O4 0°; O2-C3-C5-O6 -1°; C3-C5-C7-C8 177°; C5-C7-C8-C9 179°; C7-C8-C9-O10 105° | 2.60

COC(=O)C(=O)CCC(=O)Cc1ccccc1

1: C1-O2-C3-O4 1°; O2-C3-C5-O6 -14°; C3-C5-C7-C8 -173°; C5-C7-C8-C9 66°; C7-C8-C9-O10 16° | 0.00
2: C1-O2-C3-O4 -1°; O2-C3-C5-O6 8°; C3-C5-C7-C8 163°; C5-C7-C8-C9 -68°; C7-C8-C9-O10 -2° | 0.08
3: C1-O2-C3-O4 -1°; O2-C3-C5-O6 17°; C3-C5-C7-C8 144°; C5-C7-C8-C9 -59°; C7-C8-C9-O10 0° | 0.24
4: C1-O2-C3-O4 -1°; O2-C3-C5-O6 4°; C3-C5-C7-C8 69°; C5-C7-C8-C9 70°; C7-C8-C9-O10 37° | 1.12
5: C1-O2-C3-O4 -1°; O2-C3-C5-O6 18°; C3-C5-C7-C8 132°; C5-C7-C8-C9 -62°; C7-C8-C9-O10 10° | 1.31

COC(=O)C(=O)CCC(=O)NC(C)=O

1: C1-O2-C3-O4 1°; O2-C3-C5-O6 -11°; C3-C5-C7-C8 -170°; C5-C7-C8-C9 66°; C7-C8-C9-O10 13° | 0.00
2: C1-O2-C3-O4 0°; O2-C3-C5-O6 12°; C3-C5-C7-C8 168°; C5-C7-C8-C9 -68°; C7-C8-C9-O10 -5° | 0.21
3: C1-O2-C3-O4 0°; O2-C3-C5-O6 -1°; C3-C5-C7-C8 -180°; C5-C7-C8-C9 83°; C7-C8-C9-O10 95°; hydrogen bond N11-H···O6 2.16 Å | 0.89
4: C1-O2-C3-O4 0°; O2-C3-C5-O6 2°; C3-C5-C7-C8 180°; C5-C7-C8-C9 177°; C7-C8-C9-O10 -100° | 1.96
5: C1-O2-C3-O4 0°; O2-C3-C5-O6 2°; C3-C5-C7-C8 73°; C5-C7-C8-C9 -179°; C7-C8-C9-O10 -1° | 2.40

COC(=O)C(=O)CCC(=O)c1ccc(N)cc1

1: C1-O2-C3-O4 -2°; O2-C3-C5-O6 19°; C3-C5-C7-C8 133°; C5-C7-C8-C9 -60°; C7-C8-C9-O10 7° | 0.00
2: C1-O2-C3-O4 -1°; O2-C3-C5-O6 25°; C3-C5-C7-C8 133°; C5-C7-C8-C9 -60°; C7-C8-C9-O10 5° | 0.02
3: C1-O2-C3-O4 2°; O2-C3-C5-O6 -27°; C3-C5-C7-C8 -37°; C5-C7-C8-C9 -46°; C7-C8-C9-O10 11° | 1.04
4: C1-O2-C3-O4 0°; O2-C3-C5-O6 3°; C3-C5-C7-C8 -179°; C5-C7-C8-C9 -179°; C7-C8-C9-O10 1° | 1.29
5: C1-O2-C3-O4 0°; O2-C3-C5-O6 -165°; C3-C5-C7-C8 157°; C5-C7-C8-C9 -66°; C7-C8-C9-O10 -1° | 1.82

COC(=O)C(=O)CCC=O

1: C1-O2-C3-O4 1°; O2-C3-C5-O6 -9°; C3-C5-C7-C8 -167°; C5-C7-C8-C9 68°; C7-C8-C9-O10 3° | 0.00
2: C1-O2-C3-O4 0°; O2-C3-C5-O6 0°; C3-C5-C7-C8 -180°; C5-C7-C8-C9 -180°; C7-C8-C9-O10 0° | 1.02
3: C1-O2-C3-O4 2°; O2-C3-C5-O6 -23°; C3-C5-C7-C8 -40°; C5-C7-C8-C9 -44°; C7-C8-C9-O10 13° | 1.42
4: C1-O2-C3-O4 0°; O2-C3-C5-O6 -8°; C3-C5-C7-C8 -177°; C5-C7-C8-C9 -172°; C7-C8-C9-O10 -120° | 2.46